Heats of reaction (calculated, isolated molecules, 298.15 K, machine-learned potential, ±0.7 kcal/mol)

{"reaction": "O=C(O)C1=CCCC1Cl + bromine (BrBr) = O=C(O)C1(Br)C(Cl)CCC1Br", "type": "addition of bromine to the C=C bond", "heat_of_reaction_kcal_per_mol": -19.0, "gibbs_energy_of_reaction_kcal_per_mol": -7.1}
{"reaction": "O=C(O)C1=CCCC1Cl + hydrogen bromide (Br) = O=C(O)C1(Br)CCCC1Cl", "type": "addition of hydrogen bromide to the C=C bond", "heat_of_reaction_kcal_per_mol": -10.7, "gibbs_energy_of_reaction_kcal_per_mol": 0.3}
{"reaction": "O=C(O)C1=CCCC1Cl + hydrogen chloride (Cl) = O=C(O)C1C(Cl)CCC1Cl", "type": "addition of hydrogen chloride to the C=C bond", "heat_of_reaction_kcal_per_mol": -9.0, "gibbs_energy_of_reaction_kcal_per_mol": 1.9}
{"reaction": "O=C(O)C1=CCCC1Cl + hydrogen ([H][H]) = O=C(O)C1CCCC1Cl", "type": "hydrogenation of the C=C bond", "heat_of_reaction_kcal_per_mol": -25.1, "gibbs_energy_of_reaction_kcal_per_mol": -16.3}
{"reaction": "O=C(O)C1=CCCC1Cl + hydrogen bromide (Br) = O=C(O)C1C(Cl)CCC1Br", "type": "addition of hydrogen bromide to the C=C bond", "heat_of_reaction_kcal_per_mol": -12.2, "gibbs_energy_of_reaction_kcal_per_mol": -1.1}
{"reaction": "O=C(O)C1=CCCC1Cl + chlorine (ClCl) = O=C(O)C1=CC(Cl)CC1Cl + hydrogen chloride (Cl)", "type": "chlorination of a saturated carbon", "heat_of_reaction_kcal_per_mol": -27.8, "gibbs_energy_of_reaction_kcal_per_mol": -27.4}
{"reaction": "O=C(O)C1=CCCC1Cl + water (O) = O=C(O)C1=CCCC1O + hydrogen chloride (Cl)", "type": "exchange of chlorine for hydroxyl", "heat_of_reaction_kcal_per_mol": 3.1, "gibbs_energy_of_reaction_kcal_per_mol": 3.8}
{"reaction": "O=C(O)C1=CCCC1Cl + water (O) = O=C(O)C1C(O)CCC1Cl", "type": "addition of water to the C=C bond", "heat_of_reaction_kcal_per_mol": -7.4, "gibbs_energy_of_reaction_kcal_per_mol": 4.1}
{"reaction": "O=C(O)C1C=CCC1 + water (O) = O=C(O)C1CCCC1O", "type": "addition of water to the C=C bond", "heat_of_reaction_kcal_per_mol": -10.7, "gibbs_energy_of_reaction_kcal_per_mol": 0.9}
{"reaction": "O=C(O)C1C=CCC1 + hydrogen chloride (Cl) = O=C(O)C1CCCC1Cl", "type": "addition of hydrogen chloride to the C=C bond", "heat_of_reaction_kcal_per_mol": -13.7, "gibbs_energy_of_reaction_kcal_per_mol": -2.9}
{"reaction": "O=C(O)C1C=CCC1 + methanol (CO) = COC(=O)C1C=CCC1 + water (O)", "type": "esterification with methanol", "heat_of_reaction_kcal_per_mol": -4.9, "gibbs_energy_of_reaction_kcal_per_mol": -3.7}
{"reaction": "O=C(O)C1C=CCC1 + hydrogen bromide (Br) = O=C(O)C1CCCC1Br", "type": "addition of hydrogen bromide to the C=C bond", "heat_of_reaction_kcal_per_mol": -15.5, "gibbs_energy_of_reaction_kcal_per_mol": -4.6}
{"reaction": "O=C(O)C1C=CCC1 + hydrogen bromide (Br) = O=C(O)C1CCC(Br)C1", "type": "addition of hydrogen bromide to the C=C bond", "heat_of_reaction_kcal_per_mol": -16.7, "gibbs_energy_of_reaction_kcal_per_mol": -5.7}
{"reaction": "O=C(O)C1C=CCC1 + hydrogen chloride (Cl) = O=C(O)C1CCC(Cl)C1", "type": "addition of hydrogen chloride to the C=C bond", "heat_of_reaction_kcal_per_mol": -14.7, "gibbs_energy_of_reaction_kcal_per_mol": -3.8}
{"reaction": "O=C(O)C1C=CCC1 + chlorine (ClCl) = O=C(O)C1C=CCC1Cl + hydrogen chloride (Cl)", "type": "chlorination of a saturated carbon", "heat_of_reaction_kcal_per_mol": -29.9, "gibbs_energy_of_reaction_kcal_per_mol": -29.3}
{"reaction": "O=C(O)C1C=CCC1 + bromine (BrBr) = O=C(O)C1CCC(Br)C1Br", "type": "addition of bromine to the C=C bond", "heat_of_reaction_kcal_per_mol": -28.2, "gibbs_energy_of_reaction_kcal_per_mol": -16.7}
{"reaction": "O=C(O)C1CCC=C1c1ccc(F)cc1 + chlorine (ClCl) = O=C(O)C1CCC=C1c1ccc(F)cc1Cl + hydrogen chloride (Cl)", "type": "chlorination of the aromatic ring", "heat_of_reaction_kcal_per_mol": -27.6, "gibbs_energy_of_reaction_kcal_per_mol": -27.0}
{"reaction": "O=C(O)C1CCC=C1c1ccc(F)cc1 = Fc1ccc(C2=CCCC2)cc1 + carbon dioxide (O=C=O)", "type": "loss of carbon dioxide", "heat_of_reaction_kcal_per_mol": -6.4, "gibbs_energy_of_reaction_kcal_per_mol": -17.3}
{"reaction": "O=C(O)C1CCC=C1c1ccc(F)cc1 + chlorine (ClCl) = O=C(O)C1CCC=C1c1ccc(F)c(Cl)c1 + hydrogen chloride (Cl)", "type": "chlorination of the aromatic ring", "heat_of_reaction_kcal_per_mol": -27.0, "gibbs_energy_of_reaction_kcal_per_mol": -26.0}
{"reaction": "O=C(O)C1CCC=C1c1ccc(F)cc1 + hydrogen chloride (Cl) = O=C(O)C1CCCC1(Cl)c1ccc(F)cc1", "type": "addition of hydrogen chloride to the C=C bond", "heat_of_reaction_kcal_per_mol": -9.7, "gibbs_energy_of_reaction_kcal_per_mol": 1.5}
{"reaction": "O=C(O)C1CCC=C1c1ccc(F)cc1 + water (O) = O=C(O)C1CCC(O)C1c1ccc(F)cc1", "type": "addition of water to the C=C bond", "heat_of_reaction_kcal_per_mol": -7.0, "gibbs_energy_of_reaction_kcal_per_mol": 4.8}
{"reaction": "O=C(O)C1CCC=C1c1ccc(F)cc1 + nitric acid (O[N+](=O)[O-]) = O=C(O)C1CCC=C1c1ccc(F)cc1[N+](=O)[O-] + water (O)", "type": "nitration of the aromatic ring with nitric acid", "heat_of_reaction_kcal_per_mol": -26.1, "gibbs_energy_of_reaction_kcal_per_mol": -24.4}
{"reaction": "O=C(O)C1CCC=C1c1ccc(F)cc1 + methane (C) = CC1CCC=C1c1ccc(F)cc1 + formic acid (O=CO)", "type": "exchange of groups with methane", "heat_of_reaction_kcal_per_mol": 8.8, "gibbs_energy_of_reaction_kcal_per_mol": 6.8}
{"reaction": "O=C(O)C1CCC=C1c1ccc(F)cc1 + water (O) = O=C(O)C1CCCC1(O)c1ccc(F)cc1", "type": "addition of water to the C=C bond", "heat_of_reaction_kcal_per_mol": -9.5, "gibbs_energy_of_reaction_kcal_per_mol": 2.6}
{"reaction": "O=C(O)CC1=CCCC1 + hydrogen bromide (Br) = O=C(O)CC1CCCC1Br", "type": "addition of hydrogen bromide to the C=C bond", "heat_of_reaction_kcal_per_mol": -16.5, "gibbs_energy_of_reaction_kcal_per_mol": -5.2}
{"reaction": "O=C(O)CC1=CCCC1 + bromine (BrBr) = O=C(O)CC1(Br)CCCC1Br", "type": "addition of bromine to the C=C bond", "heat_of_reaction_kcal_per_mol": -28.6, "gibbs_energy_of_reaction_kcal_per_mol": -16.3}
{"reaction": "O=C(O)CC1=CCCC1 + methane (C) = CCC1=CCCC1 + formic acid (O=CO)", "type": "exchange of groups with methane", "heat_of_reaction_kcal_per_mol": 9.1, "gibbs_energy_of_reaction_kcal_per_mol": 7.3}
{"reaction": "O=C(O)CC1=CCCC1 + methylamine (CN) = CNC(=O)CC1=CCCC1 + water (O)", "type": "condensation of the acid with methylamine", "heat_of_reaction_kcal_per_mol": -7.5, "gibbs_energy_of_reaction_kcal_per_mol": -7.1}
{"reaction": "O=C(O)CC1=CCCC1 + methanol (CO) = COC(=O)CC1=CCCC1 + water (O)", "type": "esterification with methanol", "heat_of_reaction_kcal_per_mol": -4.8, "gibbs_energy_of_reaction_kcal_per_mol": -3.5}
{"reaction": "O=C(O)CC1=CCCC1 + water (O) = O=C(O)CC1(O)CCCC1", "type": "addition of water to the C=C bond", "heat_of_reaction_kcal_per_mol": -12.3, "gibbs_energy_of_reaction_kcal_per_mol": -0.4}
{"reaction": "O=C(O)CC1=CCCC1 + hydrogen chloride (Cl) = O=C(O)CC1CCCC1Cl", "type": "addition of hydrogen chloride to the C=C bond", "heat_of_reaction_kcal_per_mol": -14.5, "gibbs_energy_of_reaction_kcal_per_mol": -3.4}
{"reaction": "O=C(O)CC1=CCCC1 + chlorine (ClCl) = O=C(O)CC1=CC(Cl)CC1 + hydrogen chloride (Cl)", "type": "chlorination of a saturated carbon", "heat_of_reaction_kcal_per_mol": -31.9, "gibbs_energy_of_reaction_kcal_per_mol": -31.3}
{"reaction": "O=C(O)CC1=CCCC1c1cccs1 + methylamine (CN) = CNC(=O)CC1=CCCC1c1cccs1 + water (O)", "type": "condensation of the acid with methylamine", "heat_of_reaction_kcal_per_mol": -6.2, "gibbs_energy_of_reaction_kcal_per_mol": -5.7}
{"reaction": "O=C(O)CC1=CCCC1c1cccs1 = CC1=CCCC1c1cccs1 + carbon dioxide (O=C=O)", "type": "loss of carbon dioxide", "heat_of_reaction_kcal_per_mol": -6.6, "gibbs_energy_of_reaction_kcal_per_mol": -17.6}
{"reaction": "O=C(O)CC1=CCCC1c1cccs1 + nitric acid (O[N+](=O)[O-]) = O=C(O)CC1=CCCC1c1cc([N+](=O)[O-])cs1 + water (O)", "type": "nitration of the aromatic ring with nitric acid", "heat_of_reaction_kcal_per_mol": -29.5, "gibbs_energy_of_reaction_kcal_per_mol": -27.8}
{"reaction": "O=C(O)CC1=CCCC1c1cccs1 + hydrogen ([H][H]) = O=C(O)CC1CCCC1c1cccs1", "type": "hydrogenation of the C=C bond", "heat_of_reaction_kcal_per_mol": -24.8, "gibbs_energy_of_reaction_kcal_per_mol": -16.5}
{"reaction": "O=C(O)CC1=CCCC1c1cccs1 + water (O) = O=C(O)CC1(O)CCCC1c1cccs1", "type": "addition of water to the C=C bond", "heat_of_reaction_kcal_per_mol": -11.5, "gibbs_energy_of_reaction_kcal_per_mol": 0.5}
{"reaction": "O=C(O)CC1=CCCC1c1cccs1 + chlorine (ClCl) = O=C(O)CC1=CCCC1c1ccc(Cl)s1 + hydrogen chloride (Cl)", "type": "chlorination of the aromatic ring", "heat_of_reaction_kcal_per_mol": -25.1, "gibbs_energy_of_reaction_kcal_per_mol": -24.8}
{"reaction": "O=C(O)CC1=CCCC1c1cccs1 + chlorine (ClCl) = O=C(O)CC1=CCCC1c1sccc1Cl + hydrogen chloride (Cl)", "type": "chlorination of the aromatic ring", "heat_of_reaction_kcal_per_mol": -27.9, "gibbs_energy_of_reaction_kcal_per_mol": -27.1}
{"reaction": "O=C(O)CC1=CCCC1c1cccs1 + methanol (CO) = COC(=O)CC1=CCCC1c1cccs1 + water (O)", "type": "esterification with methanol", "heat_of_reaction_kcal_per_mol": -5.0, "gibbs_energy_of_reaction_kcal_per_mol": -3.6}
{"reaction": "O=C(O)CC1CCC=C1C1CCC1 + hydrogen ([H][H]) = CCC(C)C1=CCCC1CC(=O)O", "type": "opening of the four-membered ring with hydrogen", "heat_of_reaction_kcal_per_mol": -34.3, "gibbs_energy_of_reaction_kcal_per_mol": -27.2}
{"reaction": "O=C(O)CC1CCC=C1C1CCC1 + chlorine (ClCl) = O=C(O)C(Cl)C1CCC=C1C1CCC1 + hydrogen chloride (Cl)", "type": "chlorination of a saturated carbon", "heat_of_reaction_kcal_per_mol": -25.6, "gibbs_energy_of_reaction_kcal_per_mol": -25.3}
{"reaction": "O=C(O)CC1CCC=C1C1CCC1 = CC1CCC=C1C1CCC1 + carbon dioxide (O=C=O)", "type": "loss of carbon dioxide", "heat_of_reaction_kcal_per_mol": -6.3, "gibbs_energy_of_reaction_kcal_per_mol": -17.5}
{"reaction": "O=C(O)CC1CCC=C1C1CCC1 + water (O) = O=C(O)CC1CCC(O)C1C1CCC1", "type": "addition of water to the C=C bond", "heat_of_reaction_kcal_per_mol": -7.0, "gibbs_energy_of_reaction_kcal_per_mol": 4.6}
{"reaction": "O=C(O)CC1CCC=C1C1CCC1 + bromine (BrBr) = O=C(O)CC1CCC(Br)C1(Br)C1CCC1", "type": "addition of bromine to the C=C bond", "heat_of_reaction_kcal_per_mol": -29.1, "gibbs_energy_of_reaction_kcal_per_mol": -17.3}
{"reaction": "O=C(O)CC1CCC=C1C1CCC1 + methane (C) = CCC1CCC=C1C1CCC1 + formic acid (O=CO)", "type": "exchange of groups with methane", "heat_of_reaction_kcal_per_mol": 10.3, "gibbs_energy_of_reaction_kcal_per_mol": 8.0}
{"reaction": "O=C(O)CC1CCC=C1C1CCC1 + hydrogen ([H][H]) = CCCCC1=CCCC1CC(=O)O", "type": "opening of the four-membered ring with hydrogen", "heat_of_reaction_kcal_per_mol": -33.5, "gibbs_energy_of_reaction_kcal_per_mol": -26.9}
{"reaction": "O=C(O)CC1CCC=C1C1CCC1 + methane (C) = acetic acid (CC(=O)O) + CC1CCC=C1C1CCC1", "type": "exchange of groups with methane", "heat_of_reaction_kcal_per_mol": 2.7, "gibbs_energy_of_reaction_kcal_per_mol": -0.4}